## Conformers of S[C@H]1C=C[C@H](Br)C=C1 (computed, isolated molecules, atoms numbered as in the SMILES, hydrogens last, machine-learned potential, ±0.1 kcal/mol)

conformer: shape; energy above the lowest (kcal/mol)
- 1: H9-S1-C2-C3 -62°; 0.00
- 2: H9-S1-C2-C3 164°; 1.56